Car cut from germanium, Ge26H40, computed:

Root-mean-square spreads of the atoms along three axes (Å): as cut 4.5 × 4.3 × 1.9, relaxed 4.1 × 3.1 × 2.0

Energy released: 8.0 eV, ±2%

* * *

Cross cut from germanium, Ge10H16, heated, 1.5 ps at each temperature:

| temperature (K) | bonds left from before heating | pieces | outcome |
| --- | --- | --- | --- |
| 300 | 100% | 1 | holds its shape |
| 700 | 100% | 1 | holds its shape |
| 1100 | 100% | 1 | holds its shape |
| 1600 | 100% | 1 | holds its shape |
| 2200 | 100% | 1 | holds its shape |

Relaxed (Å):
Ge (-4.19, 1.41, 1.43); Ge (-2.80, 0.02, 2.82); Ge (-2.81, 2.80, 0.03); Ge (-1.41, -1.37, 1.42); Ge (-1.42, 1.41, -1.36); Ge (-1.41, 1.42, 4.20); Ge (-1.42, 4.20, 1.42); Ge (-0.03, 0.02, 0.03); Ge (-0.02, 2.81, 2.81); Ge (1.36, 1.42, 1.41); H (-5.08, 0.53, 0.56); H (-5.08, 2.28, 2.31); H (-3.68, -0.86, 3.71); H (-3.70, 3.68, -0.85); H (-2.29, -2.26, 0.55); H (-0.53, -2.27, 2.29); H (-2.30, 0.54, -2.25); H (-0.54, 2.28, -2.25); H (-2.29, 2.30, 5.08); H (-0.54, 0.56, 5.11); H (-2.30, 5.08, 2.29); H (-0.55, 5.09, 0.54); H (0.86, -0.86, -0.85); H (0.87, 3.70, 3.68); H (2.26, 0.55, 2.29); H (2.25, 2.29, 0.53)

* * *

Elephant cut from germanium, Ge85H76, heated, 1.5 ps at each temperature:

| temperature (K) | bonds left from before heating | pieces | outcome |
| --- | --- | --- | --- |
| 300 | 100% | 1 | holds its shape |
| 700 | 100% | 1 | holds its shape |
| 1100 | 100% | 1 | holds its shape |
| 1600 | 100% | 1 | holds its shape |
| 2200 | 93% | 3 | loses a piece |

Pieces at the end of 2200 K: Ge85H73, H2 (hydrogen) and H

* * *

Ladder cut from different solids and heated, 1.5 ps at each temperature:

| cut from | atoms | 300 K | 700 K | 1100 K | 1600 K | 2200 K |
| --- | --- | --- | --- | --- | --- | --- |
| silicon | H48Si33 | holds its shape | holds its shape | holds its shape | holds its shape | holds its shape |
| lithium fluoride | Li21F21 | bends but holds | rearranges | rearranges | loses its order | loses its order |
| calcium oxide | Ca17O17 | loses its shape without heat | loses its shape without heat | loses its shape without heat | loses its shape without heat | loses its shape without heat |
| copper | Cu28 | loses its shape without heat | loses its shape without heat | loses its shape without heat | loses its shape without heat | loses its shape without heat |
| magnesium oxide | Mg18O18 | bends but holds | bends but holds | bends but holds | rearranges | rearranges |
| cubic boron nitride | B9H32N9 | holds its shape | holds its shape | holds its shape | bends but holds | breaks up |
| potassium bromide | K13Br13 | loses its shape without heat | loses its shape without heat | loses its shape without heat | loses its shape without heat | loses its shape without heat |
| table salt | Na18Cl18 | holds its shape | holds its shape | bends but holds | loses its order | loses its order |
| silver | Ag24 | loses its shape without heat | loses its shape without heat | loses its shape without heat | loses its shape without heat | loses its shape without heat |
| copper chloride | Cu14Cl14 | loses its shape without heat | loses its shape without heat | loses its shape without heat | loses its shape without heat | loses its shape without heat |
| gold | Au42 | loses its shape without heat | loses its shape without heat | loses its shape without heat | loses its shape without heat | loses its shape without heat |
| germanium | Ge33H48 | holds its shape | holds its shape | holds its shape | holds its shape | holds its shape |
| silver chloride | Ag14Cl14 | loses its shape without heat | loses its shape without heat | loses its shape without heat | loses its shape without heat | loses its shape without heat |
| zinc sulfide | Zn13S13 | loses its shape without heat | loses its shape without heat | loses its shape without heat | loses its shape without heat | loses its shape without heat |
| silicon carbide | C13H40Si14 | holds its shape | bends but holds | bends but holds | holds its shape | bends but holds |

* * *

Six-legged bug cut from cubic boron nitride, B12H26N12, heated, 1.5 ps at each temperature:

| temperature (K) | bonds left from before heating | pieces | outcome |
| --- | --- | --- | --- |
| 300 | 100% | 1 | holds its shape |
| 700 | 100% | 1 | holds its shape |
| 1100 | 100% | 1 | holds its shape |
| 1600 | 97% | 2 | loses a piece |
| 2200 | 83% | 4 | breaks up |

Pieces at the end of 1600 K: B12H25N12 and H

Relaxed (Å):
B (-1.80, -1.72, -0.21); B (-1.92, -0.52, -1.48); N (-0.65, -2.75, -0.74); N (-0.88, -1.10, -2.56); N (-0.89, -0.99, 0.91); N (-1.11, 0.71, -0.82); B (0.09, -3.37, 0.44); B (0.20, -1.85, -1.70); B (-0.09, -2.01, 1.72); B (-0.02, 0.04, 0.09); N (1.21, -2.43, 0.98); N (0.94, -0.77, -0.86); N (0.74, 0.97, 0.99); B (1.97, -1.43, 0.08); B (1.79, 0.18, -1.85); B (2.09, 0.78, 1.33); N (3.07, -2.22, -0.84); N (2.78, -0.39, 0.81); N (3.09, 0.68, -1.17); B (3.42, -3.77, -0.73); B (3.93, -0.06, -0.11); N (4.70, -3.72, 0.07); N (4.34, -1.48, -0.66); B (5.25, -2.35, 0.31); H (-2.70, -2.33, 0.31); H (-2.93, -0.12, -2.01); H (-1.09, -3.50, -1.27); H (-1.38, -1.74, -3.17); H (-0.46, -0.41, -3.17); H (-1.48, -0.48, 1.55); H (-1.77, 1.26, -0.27); H (-0.69, 1.35, -1.48); H (0.27, -4.54, 0.50); H (-0.74, -3.17, 1.50); H (0.95, -2.51, -2.39); H (-0.06, -1.97, 2.91); H (1.83, -2.92, 1.60); H (0.26, 1.75, 1.40); H (2.11, -0.49, -2.82); H (1.13, 1.13, -2.22); H (2.68, 1.59, 1.99); H (2.76, -2.03, -1.80); H (3.19, 1.69, -1.13); H (3.67, -4.21, -1.84); H (2.55, -4.42, -0.21); H (4.88, 0.55, 0.29); H (5.13, -4.55, 0.43); H (4.78, -1.42, -1.58); H (5.05, -2.03, 1.46); H (6.42, -2.22, 0.01)

* * *

Starfish cut from gallium nitride, Ga13N13, heated, 1.5 ps at each temperature:

temperature (K): 300, 700, 1100, 1600, 2200
bonds left from before heating: 97%, 94%, 68%, 64%, 55%
pieces: 1, 1, 3, 3, 3
outcome: bends but holds, bends but holds, loses its order and sheds a piece, loses its order and sheds a piece, loses its order and sheds a piece

Pieces at the end of 1100 K: Ga13N9 and 2 N2 (nitrogen)